Proton affinities, calculated (gas phase, 298.15 K, ±0.02 eV)

**NC1CCC(=O)O1**

| ion formed | atom | proton affinity (eV) |
| --- | --- | --- |
| [NH3+]C1CCC(=O)O1 | N | 8.818 |

**NCC1CC(F)OC1=O**

| ion formed | atom | proton affinity (eV) |
| --- | --- | --- |
| [NH3+]CC1CC(F)OC1=O | N | 9.442 |

**NCC1CC(N)C(=O)O1**

| ion formed | atom | proton affinity (eV) |
| --- | --- | --- |
| NCC1CC([NH3+])C(=O)O1 | N | 9.741 |
| NC1CC(C[NH3+])OC1=O | N | 9.453 |
| NCC1CC(N)C(=[OH+])O1 | O | 9.109 |

**NCC1CC(O)C(=O)O1**

| ion formed | atom | proton affinity (eV) |
| --- | --- | --- |
| [NH3+]CC1CC(O)C(=O)O1 | N | 9.500 |
| NCC1CC(O)C(=[OH+])O1 | O | 8.857 |

**O=C1CCC(C(=O)O)O1**

| ion formed | atom | proton affinity (eV) |
| --- | --- | --- |
| O=C(O)C1CCC(=[OH+])O1 | O | 8.635 |
| O=C1CCC(C(O)=[OH+])O1 | O | 8.229 |
| O=C1CCC(C(=O)[OH2+])O1 | O | 7.374 |

**O=C1CCC(C2CC2)O1**

| ion formed | atom | proton affinity (eV) |
| --- | --- | --- |
| [OH+]=C1CCC(C2CC2)O1 | O | 8.925 |
| O=C1CCC(C2CC2)[OH+]1 | O | 8.147 |

**O=C1CCC(Cl)O1**

| ion formed | atom | proton affinity (eV) |
| --- | --- | --- |
| [OH+]=C1CCC(Cl)O1 | O | 8.387 |

**O=C1CCC(F)O1**

| ion formed | atom | proton affinity (eV) |
| --- | --- | --- |
| [OH+]=C1CCC(F)O1 | O | 8.338 |